# Enthalpies of isomers, computed (gas phase, 298.15 K)

## C6H10Si2 (±1.5 kJ/mol)

{"isomer": "[SiH3]c1cccc([SiH3])c1", "delta_h_relative_to_the_lowest_isomer_listed_kj_per_mol": 0.0}
{"isomer": "[SiH3]c1ccc([SiH3])cc1", "delta_h_relative_to_the_lowest_isomer_listed_kj_per_mol": 0.4}

## C13H20 (±1 kJ/mol)

{"isomer": "C=C(C)[C@@H]1C=CCC[C@H]1C1CCC1", "delta_h_relative_to_the_lowest_isomer_listed_kj_per_mol": 0.0}
{"isomer": "C=C(C)[C@@H]1C=CCC[C@@H]1C1CCC1", "delta_h_relative_to_the_lowest_isomer_listed_kj_per_mol": 5.5}

## C8H10FNO (±0.9 kJ/mol)

{"isomer": "C/N=C(/CF)Cc1ccco1", "delta_h_relative_to_the_lowest_isomer_listed_kj_per_mol": 0.0}
{"isomer": "C/N=C(\\CF)Cc1ccco1", "delta_h_relative_to_the_lowest_isomer_listed_kj_per_mol": 6.5}

## C6H9NO4 (±0.9 kJ/mol)

{"isomer": "O=C1NC(=O)[C@@H](CCO)[C@@H]1O", "delta_h_relative_to_the_lowest_isomer_listed_kj_per_mol": 0.0}
{"isomer": "O=C1NC(=O)[C@H](CCO)[C@@H]1O", "delta_h_relative_to_the_lowest_isomer_listed_kj_per_mol": 5.9}

## C11H10FNO (±1 kJ/mol)

{"isomer": "Fc1ccc(/N=C/C=C/[C@@H]2CO2)cc1", "delta_h_relative_to_the_lowest_isomer_listed_kj_per_mol": 0.0}
{"isomer": "Fc1ccc(/N=C/C=C\\[C@@H]2CO2)cc1", "delta_h_relative_to_the_lowest_isomer_listed_kj_per_mol": 8.9}
{"isomer": "Fc1ccc(/N=C\\C=C\\[C@@H]2CO2)cc1", "delta_h_relative_to_the_lowest_isomer_listed_kj_per_mol": 11.8}
{"isomer": "Fc1ccc(/N=C\\C=C/[C@@H]2CO2)cc1", "delta_h_relative_to_the_lowest_isomer_listed_kj_per_mol": 22.1}

## C9H9ClN2O2 (±1 kJ/mol)

{"isomer": "C/N=C(\\Cl)Cc1ccc([N+](=O)[O-])cc1", "delta_h_relative_to_the_lowest_isomer_listed_kj_per_mol": 0.0}
{"isomer": "C/N=C(/Cl)Cc1ccc([N+](=O)[O-])cc1", "delta_h_relative_to_the_lowest_isomer_listed_kj_per_mol": 23.9}

## C4H10N2OS (±0.8 kJ/mol)

{"isomer": "C[S@@](=O)/C=N/CCN", "delta_h_relative_to_the_lowest_isomer_listed_kj_per_mol": 0.0}
{"isomer": "C[S@@](=O)/C=N\\CCN", "delta_h_relative_to_the_lowest_isomer_listed_kj_per_mol": 3.8}

## C11H16F3N3O (±1.2 kJ/mol)

{"isomer": "CC(C)(C)[C@H]1[C@H](C(F)(F)F)c2nnoc2[C@@H]1CN", "delta_h_relative_to_the_lowest_isomer_listed_kj_per_mol": 0.0}
{"isomer": "CC(C)(C)[C@@H]1[C@H](C(F)(F)F)c2nnoc2[C@@H]1CN", "delta_h_relative_to_the_lowest_isomer_listed_kj_per_mol": 38.4}
{"isomer": "CC(C)(C)[C@@H]1[C@@H](CN)c2onnc2[C@@H]1C(F)(F)F", "delta_h_relative_to_the_lowest_isomer_listed_kj_per_mol": 41.2}